Effects of one substituent (computed, isolated molecules, 298.15 K, ±0.6 kcal/mol):

**Bond dissociation enthalpy**

substituent,molecule,product,bond dissociation enthalpy (kcal/mol)
H,CC(=O)Nc1ccccc1,CC(=O)Nc1[c]cccc1 + [H],112.9
isopropyl,CC(=O)Nc1cccc(C(C)C)c1,CC(=O)Nc1[c]ccc(C(C)C)c1 + [H],113.1
carbamoyl,CC(=O)Nc1cccc(C(N)=O)c1,CC(=O)Nc1[c]ccc(C(N)=O)c1 + [H],113.2
ethyl,CCc1cccc(NC(C)=O)c1,CCc1cc[c]c(NC(C)=O)c1 + [H],113.2
methyl,CC(=O)Nc1cccc(C)c1,CC(=O)Nc1[c]ccc(C)c1 + [H],113.2
tert-butyl,CC(=O)Nc1cccc(C(C)(C)C)c1,CC(=O)Nc1[c]ccc(C(C)(C)C)c1 + [H],113.2
vinyl,C=Cc1cccc(NC(C)=O)c1,C=Cc1cc[c]c(NC(C)=O)c1 + [H],113.2
phenyl,CC(=O)Nc1cccc(-c2ccccc2)c1,CC(=O)Nc1[c]ccc(-c2ccccc2)c1 + [H],113.3
formyl,CC(=O)Nc1cccc(C=O)c1,CC(=O)Nc1[c]ccc(C=O)c1 + [H],113.3
acetyl,CC(=O)Nc1cccc(C(C)=O)c1,CC(=O)Nc1[c]ccc(C(C)=O)c1 + [H],113.3
benzyl,CC(=O)Nc1cccc(Cc2ccccc2)c1,CC(=O)Nc1[c]ccc(Cc2ccccc2)c1 + [H],113.3
cyclopropyl,CC(=O)Nc1cccc(C2CC2)c1,CC(=O)Nc1[c]ccc(C2CC2)c1 + [H],113.4
hydroxymethyl,CC(=O)Nc1cccc(CO)c1,CC(=O)Nc1[c]ccc(CO)c1 + [H],113.4
carboxy,CC(=O)Nc1cccc(C(=O)O)c1,CC(=O)Nc1[c]ccc(C(=O)O)c1 + [H],113.4
methoxycarbonyl,COC(=O)c1cccc(NC(C)=O)c1,COC(=O)c1cc[c]c(NC(C)=O)c1 + [H],113.4
aminomethyl,CC(=O)Nc1cccc(CN)c1,CC(=O)Nc1[c]ccc(CN)c1 + [H],113.4
methylsulfonyl,CC(=O)Nc1cccc(S(C)(=O)=O)c1,CC(=O)Nc1[c]ccc(S(C)(=O)=O)c1 + [H],113.5
ethynyl,C#Cc1cccc(NC(C)=O)c1,C#Cc1cc[c]c(NC(C)=O)c1 + [H],113.6
trifluoromethyl,CC(=O)Nc1cccc(C(F)(F)F)c1,CC(=O)Nc1[c]ccc(C(F)(F)F)c1 + [H],113.6
cyano,CC(=O)Nc1cccc(C#N)c1,CC(=O)Nc1[c]ccc(C#N)c1 + [H],113.6
acetoxy,CC(=O)Nc1cccc(OC(C)=O)c1,CC(=O)Nc1[c]ccc(OC(C)=O)c1 + [H],113.7
mercapto,CC(=O)Nc1cccc(S)c1,CC(=O)Nc1[c]ccc(S)c1 + [H],113.7
nitro,CC(=O)Nc1cccc([N+](=O)[O-])c1,CC(=O)Nc1[c]ccc([N+](=O)[O-])c1 + [H],113.7
bromo,CC(=O)Nc1cccc(Br)c1,CC(=O)Nc1[c]ccc(Br)c1 + [H],113.7
acetamido,CC(=O)Nc1cccc(NC(C)=O)c1,CC(=O)Nc1[c]ccc(NC(C)=O)c1 + [H],113.7
chloro,CC(=O)Nc1cccc(Cl)c1,CC(=O)Nc1[c]ccc(Cl)c1 + [H],113.7
methylthio,CSc1cccc(NC(C)=O)c1,CSc1cc[c]c(NC(C)=O)c1 + [H],113.7
fluoro,CC(=O)Nc1cccc(F)c1,CC(=O)Nc1[c]ccc(F)c1 + [H],113.9
amino,CC(=O)Nc1cccc(N)c1,CC(=O)Nc1[c]ccc(N)c1 + [H],114.0
methoxy,COc1cccc(NC(C)=O)c1,COc1cc[c]c(NC(C)=O)c1 + [H],114.1
hydroxy,CC(=O)Nc1cccc(O)c1,CC(=O)Nc1[c]ccc(O)c1 + [H],114.1
dimethylamino,CC(=O)Nc1cccc(N(C)C)c1,CC(=O)Nc1[c]ccc(N(C)C)c1 + [H],114.1

**Deprotonation enthalpy**

substituent,molecule,product,deprotonation enthalpy (kcal/mol)
nitro,O=[N+]([O-])c1ccc2nc(CO)[nH]c2c1,O=[N+]([O-])c1ccc2nc(CO)[n-]c2c1,321.6
cyano,N#Cc1ccc2nc(CO)[nH]c2c1,N#Cc1ccc2nc(CO)[n-]c2c1,322.6
methylsulfonyl,CS(=O)(=O)c1ccc2nc(CO)[nH]c2c1,CS(=O)(=O)c1ccc2nc(CO)[n-]c2c1,323.0
trifluoromethyl,OCc1nc2ccc(C(F)(F)F)cc2[nH]1,OCc1nc2ccc(C(F)(F)F)cc2[n-]1,325.9
formyl,O=Cc1ccc2nc(CO)[nH]c2c1,O=Cc1ccc2nc(CO)[n-]c2c1,326.0
acetyl,CC(=O)c1ccc2nc(CO)[nH]c2c1,CC(=O)c1ccc2nc(CO)[n-]c2c1,327.1
carboxy,O=C(O)c1ccc2nc(CO)[nH]c2c1,O=C(O)c1ccc2nc(CO)[n-]c2c1,327.3
carbamoyl,NC(=O)c1ccc2nc(CO)[nH]c2c1,NC(=O)c1ccc2nc(CO)[n-]c2c1,327.9
methoxycarbonyl,COC(=O)c1ccc2nc(CO)[nH]c2c1,COC(=O)c1ccc2nc(CO)[n-]c2c1,328.1
bromo,OCc1nc2ccc(Br)cc2[nH]1,OCc1nc2ccc(Br)cc2[n-]1,328.3
chloro,OCc1nc2ccc(Cl)cc2[nH]1,OCc1nc2ccc(Cl)cc2[n-]1,329.0
acetamido,CC(=O)Nc1ccc2nc(CO)[nH]c2c1,CC(=O)Nc1ccc2nc(CO)[n-]c2c1,329.2
acetoxy,CC(=O)Oc1ccc2nc(CO)[nH]c2c1,CC(=O)Oc1ccc2nc(CO)[n-]c2c1,329.3
ethynyl,C#Cc1ccc2nc(CO)[nH]c2c1,C#Cc1ccc2nc(CO)[n-]c2c1,329.4
mercapto,OCc1nc2ccc(S)cc2[nH]1,OCc1nc2ccc(S)cc2[n-]1,329.6
methylthio,CSc1ccc2nc(CO)[nH]c2c1,CSc1ccc2nc(CO)[n-]c2c1,330.2
hydroxymethyl,OCc1ccc2nc(CO)[nH]c2c1,OCc1ccc2nc(CO)[n-]c2c1,330.6
fluoro,OCc1nc2ccc(F)cc2[nH]1,OCc1nc2ccc(F)cc2[n-]1,330.8
phenyl,OCc1nc2ccc(-c3ccccc3)cc2[nH]1,OCc1nc2ccc(-c3ccccc3)cc2[n-]1,331.2
vinyl,C=Cc1ccc2nc(CO)[nH]c2c1,C=Cc1ccc2nc(CO)[n-]c2c1,331.6
aminomethyl,NCc1ccc2nc(CO)[nH]c2c1,NCc1ccc2nc(CO)[n-]c2c1,332.2
benzyl,OCc1nc2ccc(Cc3ccccc3)cc2[nH]1,OCc1nc2ccc(Cc3ccccc3)cc2[n-]1,332.7
hydroxy,OCc1nc2ccc(O)cc2[nH]1,OCc1nc2ccc(O)cc2[n-]1,334.1
H,OCc1nc2ccccc2[nH]1,OCc1nc2ccccc2[n-]1,334.3
tert-butyl,CC(C)(C)c1ccc2nc(CO)[nH]c2c1,CC(C)(C)c1ccc2nc(CO)[n-]c2c1,334.4
methoxy,COc1ccc2nc(CO)[nH]c2c1,COc1ccc2nc(CO)[n-]c2c1,334.7
isopropyl,CC(C)c1ccc2nc(CO)[nH]c2c1,CC(C)c1ccc2nc(CO)[n-]c2c1,334.7
ethyl,CCc1ccc2nc(CO)[nH]c2c1,CCc1ccc2nc(CO)[n-]c2c1,334.7
cyclopropyl,OCc1nc2ccc(C3CC3)cc2[nH]1,OCc1nc2ccc(C3CC3)cc2[n-]1,334.9
methyl,Cc1ccc2nc(CO)[nH]c2c1,Cc1ccc2nc(CO)[n-]c2c1,335.1
dimethylamino,CN(C)c1ccc2nc(CO)[nH]c2c1,CN(C)c1ccc2nc(CO)[n-]c2c1,335.5
amino,Nc1ccc2nc(CO)[nH]c2c1,Nc1ccc2nc(CO)[n-]c2c1,336.5